Calculated positions (Å), relaxed molecules. Atoms in the order of the SMILES, hydrogens last

atom x y z
C1 -2.60 1.07 -0.02
Si2 -0.80 1.56 0.02
C3 -0.65 3.40 -0.28
C4 -0.05 1.16 1.68
C5 0.10 0.74 -1.42
C6 1.58 1.10 -1.53
O7 2.17 0.11 -2.40
C8 1.37 -0.99 -2.47
O9 1.66 -1.94 -3.13
C10 0.15 -0.79 -1.58
C11 0.31 -1.57 -0.29
C12 -0.81 -2.16 0.29
C13 -0.72 -2.81 1.52
C14 0.51 -2.87 2.16
Cl15 0.64 -3.66 3.70
C16 1.64 -2.31 1.59
C17 1.54 -1.66 0.36
H18 -2.74 0.02 0.23
H19 -3.17 1.66 0.71
H20 -3.04 1.25 -1.00
H21 -1.17 3.96 0.49
H22 0.40 3.72 -0.27
H23 -1.07 3.69 -1.25
H24 -0.52 1.79 2.45
H25 -0.20 0.12 1.96
H26 1.02 1.37 1.70
H27 -0.38 1.13 -2.33
H28 1.76 2.07 -1.99
H29 2.10 1.06 -0.57
H30 -0.72 -1.17 -2.11
H31 -1.76 -2.13 -0.21
H32 -1.58 -3.27 1.97
H33 2.60 -2.38 2.09
H34 2.43 -1.25 -0.09

Bonds of each atom but hydrogen, with their lengths:
C1: Si2 1.87, H18 1.09, H19 1.10, H20 1.09
Si2: C1 1.87, C3 1.87, C4 1.86, C5 1.89
C3: Si2 1.87, H21 1.08, H22 1.10, H23 1.10
C4: Si2 1.86, H24 1.10, H25 1.09, H26 1.09
C5: Si2 1.89, C6 1.53, C10 1.54, H27 1.10
C6: C5 1.53, O7 1.44, H28 1.09, H29 1.09
O7: C6 1.44, C8 1.36
C8: O7 1.36, O9 1.19, C10 1.52
O9: C8 1.19
C10: C5 1.54, C8 1.52, C11 1.52, H30 1.09
C11: C10 1.52, C12 1.39, C17 1.39
C12: C11 1.39, C13 1.39, H31 1.07
C13: C12 1.39, C14 1.39, H32 1.07
C14: C13 1.39, Cl15 1.74, C16 1.38
Cl15: C14 1.74
C16: C14 1.38, C17 1.39, H33 1.08
C17: C11 1.39, C16 1.39, H34 1.08

Double bond: C8=O9
Aromatic bonds: C11:C12, C11:C17, C12:C13, C13:C14, C14:C16, C16:C17

SMILES: C[Si](C)(C)[C@H]1COC(=O)[C@H]1c1ccc(Cl)cc1

---

atom x y z
C1 1.51 -2.98 -0.26
O2 1.14 -2.94 1.12
O3 0.12 -1.94 1.25
C4 0.67 -0.71 1.48
O5 1.83 -0.48 1.52
C6 -0.46 0.29 1.62
C7 -0.64 1.02 0.31
C8 -1.80 0.87 -0.44
C9 -1.92 1.56 -1.64
N10 -0.98 2.36 -2.13
C11 0.14 2.50 -1.41
C12 0.35 1.86 -0.19
H13 1.98 -2.04 -0.55
H14 2.22 -3.79 -0.32
H15 0.64 -3.19 -0.88
H16 -0.16 0.98 2.40
H17 -1.38 -0.21 1.91
H18 -2.61 0.23 -0.09
H19 -2.82 1.46 -2.24
H20 0.89 3.15 -1.82
H21 1.28 2.00 0.35

Bonds of each atom but hydrogen, with their lengths:
C1: O2 1.43, H13 1.09, H14 1.08, H15 1.09
O2: C1 1.43, O3 1.43
O3: O2 1.43, C4 1.37
C4: O3 1.37, O5 1.18, C6 1.52
O5: C4 1.18
C6: C4 1.52, C7 1.51, H16 1.08, H17 1.09
C7: C6 1.51, C8 1.39, C12 1.39
C8: C7 1.39, C9 1.39, H18 1.09
C9: C8 1.39, N10 1.33, H19 1.09
N10: C9 1.33, C11 1.34
C11: N10 1.34, C12 1.39, H20 1.07
C12: C7 1.39, C11 1.39, H21 1.08

Double bond: C4=O5
Aromatic bonds: C7:C8, C7:C12, C8:C9, C9:N10, N10:C11, C11:C12

SMILES: COOC(=O)Cc1ccncc1

---

atom x y z
C1 -1.65 -1.27 2.85
O2 -1.67 -1.58 1.45
C3 -0.62 -1.10 0.76
O4 0.28 -0.47 1.28
C5 -0.71 -1.40 -0.70
Si6 -1.06 0.18 -1.66
C7 0.23 1.48 -1.23
C8 1.62 0.89 -1.28
C9 2.62 1.40 -0.29
O10 1.89 0.03 -2.10
H11 -0.77 -1.69 3.32
H12 -2.56 -1.71 3.25
H13 -1.65 -0.19 2.99
H14 0.26 -1.76 -1.04
H15 -1.47 -2.15 -0.90
H16 -1.08 -0.13 -3.10
H17 -2.39 0.70 -1.27
H18 0.18 2.27 -1.98
H19 0.03 1.93 -0.26
H20 2.28 1.10 0.71
H21 3.60 0.98 -0.49
H22 2.66 2.49 -0.31

Bonds of each atom but hydrogen, with their lengths:
C1: O2 1.43, H11 1.08, H12 1.09, H13 1.09
O2: C1 1.43, C3 1.34
C3: O2 1.34, O4 1.22, C5 1.49
O4: C3 1.22
C5: C3 1.49, Si6 1.88, H14 1.09, H15 1.09
Si6: C5 1.88, C7 1.88, H16 1.47, H17 1.48
C7: Si6 1.88, C8 1.51, H18 1.09, H19 1.09
C8: C7 1.51, C9 1.50, O10 1.22
C9: C8 1.50, H20 1.10, H21 1.08, H22 1.09
O10: C8 1.22

Double bonds: C3=O4, C8=O10

SMILES: COC(=O)C[SiH2]CC(C)=O

---

atom x y z
C1 3.22 0.67 0.06
C2 2.33 0.11 -1.04
C3 2.69 -1.34 -1.33
C4 2.49 0.95 -2.31
C5 0.87 0.21 -0.62
O6 0.67 -0.56 0.55
C7 -0.59 -0.58 1.05
C8 -1.66 0.05 0.56
C9 -2.96 -0.04 1.18
C10 -4.17 0.51 0.86
C11 -5.10 0.06 1.85
C12 -4.39 -0.72 2.70
O13 -3.09 -0.80 2.31
H14 2.97 1.71 0.28
H15 3.12 0.09 0.97
H16 4.27 0.64 -0.25
H17 2.05 -1.75 -2.12
H18 3.73 -1.41 -1.67
H19 2.58 -1.96 -0.44
H20 3.52 0.91 -2.66
H21 1.85 0.58 -3.11
H22 2.23 1.99 -2.13
H23 0.22 -0.18 -1.42
H24 0.60 1.25 -0.43
H25 -0.65 -1.19 1.94
H26 -1.61 0.66 -0.33
H27 -4.36 1.15 0.02
H28 -6.15 0.29 1.92
H29 -4.65 -1.28 3.58

Bonds of each atom but hydrogen, with their lengths:
C1: C2 1.52, H14 1.09, H15 1.08, H16 1.10
C2: C1 1.52, C3 1.52, C4 1.53, C5 1.52
C3: C2 1.52, H17 1.10, H18 1.10, H19 1.09
C4: C2 1.53, H20 1.09, H21 1.09, H22 1.09
C5: C2 1.52, O6 1.41, H23 1.10, H24 1.09
O6: C5 1.41, C7 1.36
C7: O6 1.36, C8 1.33, H25 1.08
C8: C7 1.33, C9 1.44, H26 1.08
C9: C8 1.44, C10 1.37, O13 1.37
C10: C9 1.37, C11 1.43, H27 1.07
C11: C10 1.43, C12 1.35, H28 1.08
C12: C11 1.35, O13 1.36, H29 1.07
O13: C9 1.37, C12 1.36

Double bond: C7=C8
Aromatic bonds: C9:C10, C9:O13, C10:C11, C11:C12, C12:O13

C7=C8 E: O6 and C9 on opposite sides

SMILES: CC(C)(C)CO/C=C/c1ccco1

---

atom x y z
C1 -0.01 -2.32 -1.10
C2 -0.55 -1.01 -1.56
O3 -0.25 -0.42 -2.57
O4 -1.46 -0.53 -0.66
C5 -1.94 0.74 -0.88
C6 -1.00 1.89 -0.73
C7 -0.34 1.97 0.65
C8 0.68 0.89 0.93
C9 0.51 -0.01 1.98
C10 1.46 -0.98 2.25
C11 2.61 -1.07 1.47
C12 2.79 -0.17 0.42
C13 1.84 0.80 0.15
N14 -3.18 0.95 -1.08
O15 -3.90 -0.23 -1.18
H16 0.61 -2.15 -0.22
H17 -0.83 -2.98 -0.81
H18 0.58 -2.77 -1.89
H19 -1.58 2.80 -0.91
H20 -0.24 1.82 -1.51
H21 -1.11 1.94 1.42
H22 0.15 2.94 0.73
H23 -0.39 0.05 2.58
H24 1.31 -1.67 3.06
H25 3.36 -1.82 1.68
H26 3.68 -0.23 -0.20
H27 1.99 1.49 -0.67
H28 -4.79 0.09 -1.35

Bonds of each atom but hydrogen, with their lengths:
C1: C2 1.49, H16 1.09, H17 1.09, H18 1.08
C2: C1 1.49, O3 1.21, O4 1.37
O3: C2 1.21
O4: C2 1.37, C5 1.38
C5: O4 1.38, C6 1.49, N14 1.27
C6: C5 1.49, C7 1.53, H19 1.09, H20 1.09
C7: C6 1.53, C8 1.51, H21 1.09, H22 1.09
C8: C7 1.51, C9 1.39, C13 1.40
C9: C8 1.39, C10 1.38, H23 1.08
C10: C9 1.38, C11 1.39, H24 1.07
C11: C10 1.39, C12 1.39, H25 1.08
C12: C11 1.39, C13 1.38, H26 1.09
C13: C8 1.40, C12 1.38, H27 1.08
N14: C5 1.27, O15 1.39
O15: N14 1.39, H28 0.96

Double bonds: C2=O3, C5=N14
Aromatic bonds: C8:C9, C8:C13, C9:C10, C10:C11, C11:C12, C12:C13

C5=N14 Z: O4 and O15 on the same side

SMILES: CC(=O)O/C(CCc1ccccc1)=N\O

---

atom x y z
O1 -1.17 -0.11 1.95
C2 -1.69 -0.36 0.90
O3 -2.31 0.59 0.15
C4 -1.79 -1.72 0.26
C5 -0.67 -2.65 0.70
C6 0.69 -2.21 0.24
C7 0.91 -1.08 -0.39
C8 1.04 0.10 -0.93
C9 1.25 1.34 -0.15
C10 0.61 2.62 -0.64
C11 2.10 2.44 -0.73
H12 -2.21 1.42 0.64
H13 -2.76 -2.13 0.55
H14 -1.79 -1.59 -0.82
H15 -0.66 -2.71 1.79
H16 -0.88 -3.65 0.33
H17 1.53 -2.87 0.46
H18 0.99 0.21 -2.01
H19 1.30 1.20 0.92
H20 0.23 3.30 0.11
H21 0.03 2.56 -1.55
H22 2.52 2.27 -1.71
H23 2.72 3.01 -0.06

Bonds of each atom but hydrogen, with their lengths:
O1: C2 1.20
C2: O1 1.20, O3 1.36, C4 1.51
O3: C2 1.36, H12 0.97
C4: C2 1.51, C5 1.52, H13 1.09, H14 1.09
C5: C4 1.52, C6 1.50, H15 1.09, H16 1.09
C6: C5 1.50, C7 1.31, H17 1.09
C7: C6 1.31, C8 1.30
C8: C7 1.30, C9 1.48, H18 1.09
C9: C8 1.48, C10 1.51, C11 1.51, H19 1.08
C10: C9 1.51, C11 1.50, H20 1.08, H21 1.08
C11: C9 1.51, C10 1.50, H22 1.08, H23 1.08

Double bonds: O1=C2, C6=C7, C7=C8

SMILES: O=C(O)CCC=C=CC1CC1